Computed bonds broken and formed (gas phase, 298.15 K, bond dissociation enthalpies in kcal/mol, ±0.5 kcal/mol)

C#CN(C#N)C1CCC1 + ClCl -> C#CN(C#N)C1CCC1Cl + Cl
Broken: C-H in C#CN(C#N)C1CCC1 101.2, Cl-Cl in ClCl 57.8
Formed: C-Cl in C#CN(C#N)C1CCC1Cl 86.5, H-Cl in Cl 103.0
ΔH = 159.0 - 189.5 = -30.5 kcal/mol